# Bond dissociation enthalpies (computed, isolated molecules, 298.15 K, machine-learned potential, ±1.9 kJ/mol)

## CC(C)C=CN

bond: radicals formed | bond dissociation enthalpy (kJ/mol)
C-C: methyl radical, [CH3] + C[CH]C=CN | 303.6
C-H: C[C](C)C=CN + hydrogen atom, [H] | 342.9
N-H: CC(C)C=C[NH] + hydrogen atom, [H] | 360.6
C-C: isopropyl radical, C[CH]C + [CH]=CN | 416.5
C-N: [CH]=CC(C)C + amino radical, [NH2] | 422.9
C-H: [CH2]C(C)C=CN + hydrogen atom, [H] | 425.9
C-H: CC(C)C=[C]N + hydrogen atom, [H] | 444.6
C-H: CC(C)[C]=CN + hydrogen atom, [H] | 460.3

## CC(=O)C1CC(C)CN1

C-H: CC(=O)[C]1CC(C)CN1 + hydrogen atom, [H] | 310.8
C-C: acetyl radical, C[C]=O + CC1C[CH]NC1 | 319.9
C-C: methyl radical, [CH3] + CC1CNC([C]=O)C1 | 354.4
C-C: CC(=O)C1C[CH]CN1 + methyl radical, [CH3] | 369.4
C-H: CC(=O)C1CC(C)[CH]N1 + hydrogen atom, [H] | 382.7
N-H: CC(=O)C1CC(C)C[N]1 + hydrogen atom, [H] | 389.9
C-H: [CH2]C(=O)C1CC(C)CN1 + hydrogen atom, [H] | 402.8
C-H: C[C]1CNC(C(C)=O)C1 + hydrogen atom, [H] | 405.4
C-H: CC(=O)C1[CH]C(C)CN1 + hydrogen atom, [H] | 410.3
C-H: [CH2]C1CNC(C(C)=O)C1 + hydrogen atom, [H] | 423.2